**Geometry and vibrations of CC(C)OC(=O)Cc1ccc(C(F)(F)F)cc1, C12H13F3O2 (computed, isolated molecules, Å, at the energy minimum)**

30
CC(C)OC(=O)Cc1ccc(C(F)(F)F)cc1
O -1.4998 1.1702 1.0467
H 2.7837 0.8538 -1.9228
H -3.2997 3.0505 1.0501
H 0.7167 -0.0679 3.0341
C 2.6783 -1.1636 -1.2009
H 1.1665 -2.1343 1.6655
C 1.7216 0.7220 -0.0614
C 1.2678 -0.1118 0.9584
H 2.4275 -3.0678 -0.2452
H -2.2768 0.3747 -1.3689
F 4.0333 -2.8679 -2.0958
H 0.6513 1.5102 2.2170
F 2.5438 -2.0119 -3.3895
C 2.2266 -2.0079 -0.1930
C 1.5240 -1.4800 0.8817
C 2.4262 0.2021 -1.1389
C -1.0046 0.2133 1.8427
C -3.3589 2.3629 0.2093
H -3.4362 0.5974 1.4427
O -1.6323 -0.7276 2.2570
C -2.8895 0.0037 -0.5478
H -2.7609 2.7597 -0.6101
H -3.9101 -0.1231 -0.9067
H 1.5208 1.7836 -0.0115
C -2.8686 0.9894 0.6004
H -2.5133 -0.9662 -0.2314
C 3.3937 -1.7313 -2.3894
C 0.4654 0.4440 2.1087
F 4.2991 -0.8789 -2.8827
H -4.3956 2.3026 -0.1182

Frequencies (harmonic, cm-1): 5, 10, 18, 32, 72, 93, 129, 156, 196, 216, 226, 263, 292, 323, 336, 402, 406, 409, 415, 435, 479, 508, 584, 584, 605, 645, 653, 729, 756, 798, 836, 839, 855, 885, 913, 941, 959, 969, 977, 992, 1002, 1039, 1091, 1125, 1148, 1157, 1177, 1182, 1207, 1207, 1214, 1227, 1296, 1325, 1339, 1353, 1359, 1375, 1390, 1416, 1425, 1450, 1484, 1490, 1494, 1504, 1518, 1559, 1631, 1668, 1789, 3045, 3048, 3084, 3088, 3122, 3132, 3136, 3141, 3146, 3188, 3188, 3210, 3213
Zero-point energy: 612.0 kJ/mol
Entropy at 298.15 K (vibrations below 60 cm^-1 counted as 60): 542.9 J/(mol K)
Rotational constants (GHz): 0.927, 0.204, 0.192